Computed electron affinities of radicals (isolated molecules, 298.15 K, machine-learned potential, ±0.02 eV)

{"radical": "CNc1cccc(N[O])n1", "anion": "CNc1cccc(N[O-])n1", "electron_affinity_ev": 1.197}
{"radical": "C=Cc1cccc(N[CH]C(C)=O)c1", "anion": "C=Cc1cccc(N[CH-]C(C)=O)c1", "electron_affinity_ev": 1.583}
{"radical": "CNc1cccc([N]O)n1", "anion": "CNc1cccc([N-]O)n1", "electron_affinity_ev": 1.635}
{"radical": "[NH]C(CCc1ccccc1)C[N+](=O)[O-]", "anion": "[NH-]C(CCc1ccccc1)C[N+](=O)[O-]", "electron_affinity_ev": 1.727}
{"radical": "N#CC=CCO[O]", "anion": "N#CC=CCO[O-]", "electron_affinity_ev": 1.977}
{"radical": "C=Cc1cccc([N]CC(C)=O)c1", "anion": "C=Cc1cccc([N-]CC(C)=O)c1", "electron_affinity_ev": 2.127}
{"radical": "C[N]c1cccc(NO)n1", "anion": "C[N-]c1cccc(NO)n1", "electron_affinity_ev": 2.170}
{"radical": "[CH2]C(=O)CNc1cccc(C=C)c1", "anion": "C=Cc1cccc(NCC([CH2-])=O)c1", "electron_affinity_ev": 2.355}
{"radical": "O=C(O)c1ncccc1[S]", "anion": "O=C(O)c1ncccc1[S-]", "electron_affinity_ev": 2.843}